Geometry, computed (isolated molecules, Å, at the energy minimum)

NC(=O)CS(=O)(=O)NCBr, C3H7BrN2O3S:

17
C3H7BrN2O3S
N -2.62 -0.77 0.09
C -2.16 0.37 0.64
O -2.84 1.14 1.29
C -0.70 0.71 0.35
S 0.42 -0.65 0.57
O 0.12 -1.62 -0.43
O 0.45 -0.98 1.96
N 1.91 -0.08 0.22
C 2.37 0.09 -1.11
Br 1.89 1.83 -1.93
H -2.00 -1.43 -0.34
H -3.57 -1.04 0.30
H -0.59 1.04 -0.68
H -0.40 1.50 1.03
H 2.33 0.47 0.95
H 3.45 0.07 -1.15
H 1.93 -0.66 -1.75

Rotational constants (GHz): 1.299, 0.456, 0.384

NC(=O)CS(=O)(=O)NCCl, C3H7ClN2O3S:

17
C3H7ClN2O3S
N 1.02 -2.76 -0.29
C 0.29 -1.63 -0.33
O -0.63 -1.47 -1.12
C 0.65 -0.57 0.69
S 0.84 1.01 -0.10
O 1.12 1.97 0.91
O 1.72 0.80 -1.20
N -0.63 1.37 -0.72
C -1.60 2.03 0.10
Cl -2.43 0.95 1.30
H 1.84 -2.83 0.28
H 0.85 -3.46 -0.98
H -0.15 -0.48 1.43
H 1.60 -0.76 1.19
H -0.97 0.61 -1.30
H -1.12 2.81 0.67
H -2.39 2.42 -0.53

Rotational constants (GHz): 1.306, 0.822, 0.613

NC(=O)CS(=O)(=O)NCc1ccccc1, C9H12N2O3S:

27
C9H12N2O3S
N -2.92 0.20 -2.24
C -1.75 0.48 -1.63
O -1.39 1.61 -1.35
C -0.90 -0.73 -1.28
S 0.69 -0.59 -2.09
O 0.39 -0.33 -3.46
O 1.47 -1.73 -1.70
N 1.42 0.72 -1.48
C 2.14 0.62 -0.20
C 1.27 0.29 0.99
C 0.36 1.22 1.49
C -0.48 0.89 2.54
C -0.43 -0.38 3.11
C 0.48 -1.31 2.62
C 1.32 -0.98 1.56
H -3.45 0.98 -2.58
H -3.09 -0.70 -2.63
H -0.73 -0.77 -0.20
H -1.32 -1.67 -1.63
H 0.81 1.53 -1.57
H 2.91 -0.13 -0.32
H 2.62 1.59 -0.06
H 0.30 2.21 1.04
H -1.19 1.62 2.91
H -1.09 -0.64 3.92
H 0.53 -2.30 3.06
H 2.01 -1.71 1.17

Rotational constants (GHz): 0.814, 0.460, 0.371